**Geometry (computed, gas phase, Å, at the energy minimum)**

39
C17H16F2N4
H 1.672 -2.575 -1.695
C -0.621 1.457 1.072
H 0.187 -2.138 -3.427
H -2.590 5.353 1.759
H 1.364 1.254 -1.746
C -2.493 4.325 2.084
H -3.896 4.466 3.719
C 0.643 -1.762 -0.030
N -1.645 3.567 1.389
C -1.529 2.297 1.798
C 1.932 -1.849 0.767
H 0.780 0.021 -4.396
H 2.084 -0.320 -2.074
C -3.215 3.840 3.164
N 3.894 -1.626 1.767
C -0.055 -0.243 -2.421
H 4.212 0.397 1.404
C 2.300 -0.554 0.618
C -0.584 -2.031 0.809
F -0.574 -3.343 1.190
C 1.203 0.178 -1.663
H -0.089 1.436 -3.793
H -0.907 0.154 -1.861
C 3.549 -0.438 1.263
H -3.541 2.049 4.321
C -0.090 0.347 -3.823
H 0.272 -3.512 -1.227
N 2.896 -2.492 1.450
C -3.015 2.508 3.494
N -2.176 1.722 2.822
C 1.044 -0.198 -0.190
H -0.645 -1.416 1.704
H 2.961 -3.441 1.767
C -0.177 -1.778 -2.462
H -1.226 -2.059 -2.397
H -0.983 0.023 -4.359
C 0.137 0.717 0.492
C 0.634 -2.493 -1.370
F -1.715 -1.844 0.082
SMILES: C[C@H]1CC[C@@]2(C(F)F)c3[nH]ncc3[C@@]2(C#Cc2ncccn2)C1

22
C7H12ClNS
H 1.418 -1.168 2.216
C 1.332 -0.131 1.890
H 0.536 1.894 -2.103
S -1.855 0.314 -1.929
H -1.382 -1.383 1.255
H 2.207 0.409 2.251
C -1.285 -0.617 0.484
Cl 0.135 2.507 0.693
H -1.339 0.359 0.961
H 0.456 0.308 2.360
C 0.041 -0.764 -0.270
H 0.246 -0.706 -2.462
C 1.228 1.328 -0.247
N 0.804 1.086 -1.567
C 1.250 -0.065 0.378
H 0.248 -1.824 -0.419
C -2.398 -0.721 -0.543
H 2.151 -0.524 -0.038
H -2.544 -1.746 -0.883
C -0.084 -0.067 -1.646
H -3.346 -0.335 -0.175
H 2.179 1.848 -0.206
SMILES: C[C@H]1[C@H]2CCS[C@H]2N[C@H]1Cl

22
C7H12ClNS
H -0.670 -1.898 0.996
C 1.517 0.347 -0.018
H 2.516 -0.075 0.097
H 1.655 1.354 1.812
N 0.991 0.846 1.248
C 0.323 -0.210 1.891
C -0.488 -0.850 0.771
H -1.148 -0.687 -1.906
H -2.419 -0.307 1.551
H -0.799 1.693 -1.287
H 0.995 -1.682 -0.547
C -1.829 -0.133 0.650
H -1.700 0.941 0.536
H 0.472 -0.754 -2.588
Cl 1.484 -1.485 2.601
H -2.407 -0.507 -0.193
C -0.127 -0.322 -1.787
C -0.053 1.196 -1.903
H -0.246 0.113 2.755
S 1.608 1.606 -1.312
C 0.478 -0.731 -0.440
H -0.152 1.546 -2.928
SMILES: C[C@H]1[C@H]2CCS[C@H]2N[C@@H]1Cl

22
C7H12ClNS
H 2.245 1.547 0.733
H -0.833 -1.897 1.560
C 0.624 -1.146 0.150
Cl 2.987 -0.973 -1.276
H -2.036 1.338 -2.337
H -2.199 -0.731 -1.188
N 1.720 0.989 0.083
C -1.944 1.430 -1.257
H 0.700 -2.069 -0.422
H -2.121 0.031 0.404
C 0.290 1.184 0.077
C 1.991 -0.423 0.155
C -0.204 -0.089 -0.573
H 2.612 -0.693 1.005
H 0.162 -0.055 -1.605
H 0.132 -0.566 2.193
C 0.164 -1.458 1.568
H -2.836 1.916 -0.873
H -0.113 1.285 1.089
C -1.708 0.048 -0.606
S -0.472 2.501 -0.921
H 0.840 -2.170 2.039
SMILES: C[C@H]1[C@H]2CCS[C@@H]2N[C@@H]1Cl

19
C7H9NO2
H -3.462 1.150 0.640
N -1.830 3.754 0.008
H 1.985 0.326 0.706
O 3.369 -1.710 1.466
C -0.491 0.507 -0.460
H -0.116 1.522 -0.368
C 2.524 -1.693 0.413
H 1.106 -0.413 -1.529
H -3.537 1.360 -1.094
H 0.936 -0.821 1.496
C -2.296 2.702 -0.103
C 1.475 -0.629 0.566
H 0.031 -1.544 -0.739
H 4.003 -2.418 1.292
C -1.804 0.294 -0.413
O 2.628 -2.452 -0.514
C 0.523 -0.580 -0.622
C -2.855 1.359 -0.242
H -2.190 -0.715 -0.504
SMILES: N#CC/C=C/CCC(=O)O

19
C7H9NO2
C -1.079 -1.764 0.222
H 1.791 1.943 -0.065
N -2.717 -3.158 1.721
H 1.513 -0.019 1.756
H -1.601 -0.898 -0.173
H -1.078 0.983 0.418
C 0.740 1.837 -0.335
H 0.363 2.845 -0.516
H -0.804 -2.376 -0.638
O -0.184 0.291 -1.941
C 0.584 -0.132 1.207
H 1.475 1.002 -3.318
C 0.157 -1.375 0.986
O 1.624 1.487 -2.496
C -2.000 -2.543 1.054
C -0.060 1.148 0.766
C 0.654 1.104 -1.645
H -0.118 1.824 1.620
H 0.739 -2.200 1.378
SMILES: N#CC/C=C\CCC(=O)O